Computed geometry (gas phase, Å, at the energy minimum)

17
C7H7NO2
O -0.7941 2.6655 -0.3700
H -1.0609 -2.7905 2.6066
H -0.3388 1.9048 2.3526
N 0.0073 1.4845 1.5061
H 1.7296 0.2159 1.6001
O 0.5033 -1.4763 -1.7461
C 0.6924 0.2103 1.2692
H 1.4793 0.7225 -0.7467
C -0.2559 -0.4634 -1.0834
C -0.5624 -1.9331 2.2268
C 0.5307 0.5006 -0.2616
H -0.9548 -0.8053 -3.1421
C -0.2227 1.7702 0.1878
C 0.0056 -0.9640 1.7911
C -0.1265 -0.4629 -2.5371
H -1.1827 -0.8188 -0.6479
H 0.5504 0.2400 -3.0054
SMILES: C#C[C@@H]1NC(=O)[C@@H]1[C@H]1CO1

25
C12H11NO
C 2.2968 -1.5682 -1.6776
C -1.8965 1.0255 0.4880
N 3.0677 -0.2942 1.5027
H -0.6689 -1.2855 -1.6497
C -2.1182 0.2168 -2.1549
C 1.0200 0.0971 1.3293
C -2.8696 1.2926 -1.6989
C -1.2552 -0.4508 -1.2904
C -2.7579 1.6950 -0.3712
H 0.7159 1.1026 1.6188
H 0.1386 -1.7018 0.5561
H -0.6995 -0.9804 1.9202
O 1.9145 -0.9721 3.4466
C -0.1883 -0.7530 0.9826
H -1.8226 1.3369 1.5231
H -3.3459 2.5248 -0.0049
H -3.5403 1.8112 -2.3691
H -2.2032 -0.1058 -3.1831
C -1.1325 -0.0539 0.0390
C 2.2530 0.1439 0.3614
H 2.3328 -2.2520 -2.4893
C 2.0052 -0.4978 2.3478
C 2.2527 -0.7887 -0.7592
H 3.9952 -0.6865 1.5180
H 2.5061 1.1443 0.0146
SMILES: C#C[C@@H]1NC(=O)[C@@H]1Cc1ccccc1

25
C12H11NO
H 4.2612 3.2900 -0.9914
H 0.5653 -0.7333 -2.1678
H -3.4404 1.4075 -1.0609
C 1.5631 0.9847 0.1373
C -1.6211 0.2735 -1.1415
C 3.4928 2.6319 -0.6698
C -1.3473 -1.4076 0.5514
C -2.5809 -1.0613 1.0909
H 2.6126 -0.7006 -0.8324
H 1.6480 0.9325 2.3971
H -0.7604 -2.1950 1.0058
H -1.2512 0.7907 -2.0183
C -2.8560 0.6211 -0.6041
H -4.2974 0.2209 0.9361
H 0.5843 1.4237 -0.0560
H 0.6325 -2.1671 -1.1554
C -3.3379 -0.0457 0.5163
C 1.6617 -0.4981 -0.3425
C 1.7154 -0.8479 1.1543
C -0.8521 -0.7407 -0.5710
C 2.6221 1.8859 -0.2983
N 1.6934 0.4721 1.5036
O 1.7432 -1.8659 1.7939
C 0.5002 -1.0839 -1.1369
H -2.9512 -1.5875 1.9595
SMILES: C#C[C@@H]1NC(=O)[C@H]1Cc1ccccc1

19
C7H8N2O2
H 1.4824 1.7463 -2.0840
C 2.6777 0.4571 0.4249
C -0.1467 1.7272 -0.6844
C 1.4252 0.3808 -0.3132
H -3.4765 -1.4397 -0.2753
C -1.4107 -0.9904 -0.2945
H 1.3221 -0.5693 -0.8332
H 0.3471 1.2555 1.3982
C 0.1176 0.7326 0.4739
N -0.8493 -0.2836 0.7301
O -1.0693 2.4113 -1.0222
H -2.6286 -2.0717 1.1462
H -1.2469 -0.3534 1.6478
N 1.1219 1.5332 -1.1689
H 4.6112 0.5669 1.6032
H -2.4287 -2.8438 -0.4430
O -0.9997 -0.8749 -1.4343
C 3.7044 0.5136 1.0538
C -2.5532 -1.8977 0.0750
SMILES: C#C[C@@H]1NC(=O)[C@H]1NC(C)=O

15
C6H6BrNO
Br 0.4038 -2.0957 -1.2807
C 0.0405 -0.7307 1.9934
N 0.0562 0.5971 -2.1562
H 1.3780 -1.6863 3.5534
C 0.7772 -0.1798 -1.1894
H -0.0055 0.5106 -3.1574
O -1.6341 2.0368 -1.3447
H -1.4500 0.6368 1.4326
H 1.8572 -0.1096 -1.2306
C 0.7573 -1.2343 2.8205
C 0.0440 0.6150 -0.0733
H 0.7194 1.3271 0.3998
H -1.4261 -0.8496 0.4983
C -0.7266 1.2632 -1.2374
C -0.7914 -0.1005 0.9717
SMILES: C#CC[C@@H]1C(=O)N[C@@H]1Br

15
C6H6BrNO
H 1.9738 -0.0896 -1.1358
H 0.9080 -1.8242 0.2504
C 0.2738 -0.0252 1.3573
H -1.8701 0.0479 1.9653
H 0.5718 1.0146 1.2819
N -1.1362 -0.2732 1.3563
C 0.2685 1.1013 -1.4022
O -2.0136 -1.5365 -0.4371
C 0.8905 -0.2039 -1.1876
H 0.6731 -0.8533 -2.0364
H -0.7445 3.1110 -1.6706
C -0.2705 2.1709 -1.5332
C -1.1413 -1.0249 0.2032
Br 1.2288 -0.7299 2.9101
C 0.3878 -0.8851 0.0783
SMILES: C#CC[C@@H]1C(=O)N[C@H]1Br